# Proton affinities, computed (isolated molecules, 298.15 K, machine-learned potential, ±0.02 eV)

## COC1CC(=O)N(Br)C1

| ion formed | atom | proton affinity (eV) |
| --- | --- | --- |
| COC1CC(=[OH+])N(Br)C1 | O | 9.170 |
| C[OH+]C1CC(=O)N(Br)C1 | O | 8.102 |

## CC(C)C12CCNC1CNC2F

| ion formed | atom | proton affinity (eV) |
| --- | --- | --- |
| CC(C)C12CC[NH2+]C1CNC2F | N | 9.975 |
| CC(C)C12CCNC1C[NH2+]C2F | N | 9.642 |